# Heats of reaction (calculated, gas phase, 298.15 K, from a machine-learned potential, ±0.04 eV)

reaction	type	reaction enthalpy (eV)	ΔG (eV)
O=C(CO)OCC1CCC1 + C (methane) -> CC(=O)OCC1CCC1 + CO (methanol)	exchange of groups with methane	0.237	0.125
CSN1CCC(OC(C)=O)CC1=O + O (water) -> CC(=O)O (acetic acid) + CSN1CCC(O)CC1=O	hydrolysis of the C(=O)-O bond	0.158	0.085
FC(F)(F)c1ccc2nc(Br)[nH]c2c1 + O[N+](=O)[O-] (nitric acid) -> O=[N+]([O-])c1cc(C(F)(F)F)cc2[nH]c(Br)nc12 + O (water)	nitration of the aromatic ring with nitric acid	-1.005	-0.945
CC(=O)c1ccc2ccc(N(C)C)cc2n1 + ClCl (chlorine) -> CC(=O)c1ccc2ccc(N(C)CCl)cc2n1 + Cl (hydrogen chloride)	chlorination of a saturated carbon	-1.418	-1.372